Calculated conformers (gas phase, atoms numbered as in the SMILES, hydrogens last, ±0.4 kJ/mol)

N#Cc1ccsc1C(=O)c1c[nH]cc1F

| conformer | shape | energy above the lowest (kJ/mol) |
| --- | --- | --- |
| 1 | S6-C7-C8-O9 30°; C7-C8-C10-C11 -154° | 0.0 |
| 2 | S6-C7-C8-O9 149°; C7-C8-C10-C11 153° | 8.5 |

N#Cc1cn(CN[C@@H]2CC[C@@H](C(F)(F)F)C2)nn1

| conformer | shape | energy above the lowest (kJ/mol) |
| --- | --- | --- |
| 1 | C4-N5-C6-N7 114°; N5-C6-N7-C8 -60°; C6-N7-C8-C9 -163°; C10-C11-C12-F13 -177° | 0.0 |
| 2 | C4-N5-C6-N7 -77°; N5-C6-N7-C8 -57°; C6-N7-C8-C9 -64°; C10-C11-C12-F13 -177° | 1.0 |
| 3 | C4-N5-C6-N7 72°; N5-C6-N7-C8 59°; C6-N7-C8-C9 -81°; C10-C11-C12-F13 63° | 1.8 |
| 4 | C4-N5-C6-N7 78°; N5-C6-N7-C8 58°; C6-N7-C8-C9 -180°; C10-C11-C12-F13 62° | 2.5 |
| 5 | C4-N5-C6-N7 52°; N5-C6-N7-C8 82°; C6-N7-C8-C9 -76°; C10-C11-C12-F13 63° | 2.9 |